Calculated geometry (gas phase, Å, at the energy minimum):

24
C9H8N4O3
H 0.38 -2.89 1.99
N -0.08 0.95 -0.52
C 0.23 -1.16 0.71
N 0.52 1.63 -2.63
H 0.66 -1.64 -0.15
H -1.04 1.83 1.71
C 0.09 0.55 -4.77
C -0.73 0.80 1.77
C -0.17 0.18 0.64
H -1.30 0.57 3.83
C 0.08 -1.85 1.91
C -0.88 0.10 2.96
H -0.43 1.88 -0.44
H 1.28 2.24 -4.47
C 0.61 0.64 -1.67
O -0.25 -3.12 4.28
N -0.62 -1.96 4.26
C 1.03 1.32 -3.95
O 1.27 -0.37 -1.84
N -0.69 -0.03 -5.40
H -0.31 2.20 -2.62
O -1.12 -1.37 5.21
C -0.47 -1.22 3.01
H 1.94 0.74 -3.82
SMILES: N#CCNC(=O)Nc1ccc([N+](=O)[O-])cc1

45
C13H28N2OSi
H 1.45 2.67 1.98
C 0.08 -3.69 1.32
H -1.55 0.62 1.37
C -0.36 1.14 -2.65
C 0.27 -0.72 -1.10
N 1.63 -0.87 -1.60
C 1.79 2.97 -1.18
C -0.31 -2.84 2.52
H 2.57 2.27 -1.47
H -2.37 1.45 -0.86
H 0.41 1.26 2.18
O 2.53 -0.09 -0.80
H 0.77 -4.49 1.63
H 0.72 -0.77 0.99
H -0.45 4.32 0.52
H -0.81 -4.18 0.92
C -0.36 0.70 -1.18
H -0.31 -1.34 -1.80
C -0.90 3.42 0.08
H 0.64 1.30 -3.06
H -1.38 3.72 -0.85
H 1.39 3.44 -2.08
Si 0.44 2.13 -0.18
H 1.69 -0.42 -2.51
C -1.83 0.51 -0.77
H 0.58 -2.35 2.91
C -1.29 -1.40 0.76
H 1.81 -2.76 0.41
N -1.31 -1.82 2.17
H -1.68 3.08 0.76
H 3.14 -0.75 -0.47
C -1.98 -0.06 0.63
H 2.24 3.75 -0.57
H 0.59 -3.23 -0.74
C 1.13 1.73 1.52
H -0.87 0.40 -3.27
H -2.30 -0.18 -1.49
H -1.83 -2.12 0.11
C 0.73 -2.80 0.26
C 0.16 -1.37 0.28
H -0.72 -3.45 3.33
H -3.04 -0.16 0.89
H -2.24 -2.17 2.39
H 2.01 1.08 1.45
H -0.90 2.08 -2.77
SMILES: C[C@@]1([Si](C)(C)C)CC[C@@H]2NCCC[C@H]2[C@@H]1NO

33
C12H20S
C -2.01 0.86 -0.44
H -2.99 -1.67 -0.45
H -0.47 0.04 1.66
S -1.04 2.18 -1.19
H -0.08 2.69 0.94
H 1.62 1.00 1.11
H 0.31 -3.60 1.51
H 2.62 -0.03 -0.77
H 1.52 -1.42 1.59
H 1.13 -1.88 -0.06
C -1.42 -2.85 0.45
C 1.76 0.61 -0.99
H 1.16 0.11 -1.75
C 0.31 2.24 0.03
C 0.92 0.86 0.27
H -1.04 -3.20 -0.52
H -2.10 -3.62 0.82
C -1.23 -0.43 -0.27
H -2.87 0.71 -1.10
H -2.59 -1.22 1.20
H 1.13 3.91 -1.13
C 1.46 3.02 -0.58
H 2.12 3.36 0.22
H -0.85 -0.73 -1.25
C 2.20 2.01 -1.48
C 0.69 -1.57 0.89
H -2.39 1.20 0.53
C -0.05 -0.25 0.69
C -2.16 -1.54 0.25
H 3.27 2.14 -1.43
C -0.24 -2.67 1.40
H -0.61 -2.39 2.39
H 1.91 2.14 -2.53
SMILES: C1CC[C@@H]2[C@@H](C1)CS[C@@H]1CCC[C@H]21

33
C12H20S
C 3.06 0.05 1.24
C -2.99 0.87 -0.82
C 1.55 0.30 1.18
C 2.14 -0.42 -1.00
C -2.14 0.33 -1.96
C 1.07 -0.64 0.08
C -0.41 -0.46 -0.32
H -0.94 1.24 0.90
C -0.66 0.33 -1.61
H -1.61 -0.16 2.92
H -4.05 0.80 -1.07
H 3.97 -1.29 -0.21
H 1.36 1.33 0.89
H 1.95 0.53 -1.51
C -0.91 -0.48 2.16
H -0.98 -1.57 2.07
H 3.26 -0.77 1.92
H -0.82 -1.46 -0.48
H -3.28 0.58 1.31
C -2.71 0.13 0.49
H -0.08 -0.10 -2.43
H 2.15 -1.20 -1.75
H -2.77 1.93 -0.68
H 4.14 0.39 -0.65
S 0.74 -0.02 2.77
H -3.03 -0.91 0.40
C -1.22 0.18 0.82
C 3.46 -0.33 -0.21
H -2.31 0.90 -2.87
H -0.31 1.36 -1.48
H 1.20 -1.65 0.47
H 3.61 0.92 1.61
H -2.45 -0.70 -2.17
SMILES: C1CC[C@@H]2[C@@H](C1)CS[C@H]1CCC[C@H]21

33
C12H20S
H -1.80 -2.91 -2.29
H -0.95 0.41 -0.63
C -0.42 -0.54 -0.50
H -2.32 -1.46 0.10
H 0.95 -1.71 -1.65
C 1.53 0.65 0.60
H -2.81 -1.48 -2.22
H -1.69 1.21 1.36
C -0.94 1.09 2.15
H -0.35 3.17 2.07
H -0.39 -1.59 -3.69
C 0.35 -0.80 -1.78
H 0.80 2.11 2.87
C 0.12 2.18 2.02
C -0.30 -0.29 2.03
C -1.81 -1.85 -2.01
C -1.45 -1.67 -0.52
H 0.39 -0.43 2.87
C 0.48 -0.47 0.73
H -1.47 1.18 3.10
H 0.26 2.23 -0.13
H -1.15 -0.11 -3.14
H -1.06 -1.08 2.12
H 1.70 2.79 0.69
C 2.39 0.50 -0.65
S 1.46 0.54 -2.21
C -0.75 -1.06 -2.81
H -0.99 -2.58 -0.12
H 2.22 0.53 1.45
H 3.12 1.31 -0.71
C 0.91 2.04 0.73
H 1.02 -1.43 0.78
H 2.95 -0.44 -0.62
SMILES: C1CC[C@@H]2[C@H](C1)CS[C@@H]1CCC[C@@H]21